One bond to hydrogen stretched or pressed: calculated positions (Å) and forces (eV/Å, ±0.009); atoms in the order of the SMILES, hydrogens last

| molecule | bond | relaxed length (Å) | length (Å) | force on H, away from its neighbour (eV/Å) | energy above the relaxed shape (eV) |
| --- | --- | --- | --- | --- | --- |
| C=CCC[C@@H]([SiH3])CN | C5–H16 | 1.095 | 1.204 | -2.537 | 0.154 |

C=CCC[C@@H]([SiH3])CN:

C1: at (-0.561, -0.371, 3.058); force (-0.012, 0.008, 0.034)
C2: at (0.463, -0.710, 2.277); force (-0.004, -0.004, -0.004)
C3: at (0.338, -1.464, 0.992); force (-0.002, -0.027, 0.001)
C4: at (0.924, -0.699, -0.201); force (-0.009, 0.079, 0.092)
C5: at (0.290, 0.676, -0.455); force (0.371, 1.273, 1.799)
Si6: at (1.150, 1.523, -1.902); force (0.005, 0.059, 0.075)
C7: at (-1.215, 0.612, -0.699); force (-0.010, 0.065, 0.094)
N8: at (-1.487, -0.025, -1.989); force (0.043, -0.007, 0.000)
H9: at (-0.415, 0.178, 3.978); force (0.004, -0.015, -0.018)
H10: at (-1.576, -0.641, 2.797); force (0.005, 0.005, 0.000)
H11: at (1.468, -0.418, 2.569); force (0.009, 0.002, -0.002)
H12: at (0.868, -2.417, 1.078); force (0.005, 0.004, 0.001)
H13: at (-0.711, -1.707, 0.815); force (-0.004, 0.007, 0.001)
H14: at (1.997, -0.568, -0.037); force (0.011, -0.003, -0.003)
H15: at (0.838, -1.320, -1.097); force (-0.013, 0.015, -0.003)
H16: at (0.472, 1.356, 0.522); force (-0.396, -1.430, -2.058)
H17: at (2.462, 2.030, -1.436); force (0.005, -0.002, -0.005)
H18: at (1.410, 0.585, -3.010); force (0.002, -0.010, -0.009)
H19: at (0.354, 2.668, -2.388); force (-0.002, -0.008, 0.004)
H20: at (-1.717, 0.123, 0.143); force (-0.003, -0.001, 0.003)
H21: at (-1.606, 1.629, -0.752); force (-0.002, -0.003, -0.002)
H22: at (-2.471, 0.028, -2.214); force (0.002, 0.010, 0.000)
H23: at (-1.251, -1.008, -1.957); force (-0.003, -0.015, 0.000)